Geometry and vibrations, calculated (isolated molecules, Å, at the energy minimum)

O=C(NOC(F)(F)F)NC1CCC1, C6H9F3N2O2

Harmonic vibrations (cm^-1): 15, 37, 55, 66, 107, 122, 193, 255, 277, 363, 381, 416, 454, 479, 519, 560, 621, 636, 662, 707, 733, 793, 804, 834, 903, 924, 930, 955, 984, 1021, 1061, 1094, 1154, 1200, 1204, 1243, 1248, 1255, 1255, 1263, 1279, 1298, 1300, 1305, 1399, 1444, 1483, 1494, 1519, 1585, 1787, 3057, 3060, 3080, 3117, 3130, 3133, 3147, 3558, 3650
Zero-point energy: 103.8 kcal/mol
Entropy at 298.15 K (vibrations below 60 cm^-1 counted as 60): 470.1 J/(mol K)
Rotational constants (GHz): 1.467, 0.394, 0.347

22
O=C(NOC(F)(F)F)NC1CCC1
O 2.4013 0.9363 0.6468
C 1.4020 1.0224 -0.0341
N 1.4272 1.9300 -1.1268
O 0.1351 2.3616 -1.5408
C -0.0023 2.1216 -2.8782
F 0.8957 2.7692 -3.6020
F 0.0923 0.8290 -3.1648
F -1.2096 2.5438 -3.2044
N 0.2760 0.2968 0.0940
C 0.1455 -0.7513 1.0697
C -1.1050 -0.7769 1.9684
C -1.0465 -2.3194 1.8901
C -0.2142 -2.1734 0.5961
H 1.9484 2.7567 -0.8640
H -0.4861 0.4833 -0.5329
H 1.0576 -0.7523 1.6608
H -1.9712 -0.3953 1.4265
H -1.0447 -0.2935 2.9401
H -1.9876 -2.8571 1.8264
H -0.4497 -2.7340 2.7000
H -0.8636 -2.1286 -0.2789
H 0.5995 -2.8689 0.4081

CC(=S)OCN, C3H7NOS

Harmonic vibrations (cm^-1): 84, 115, 148, 267, 351, 422, 438, 541, 606, 696, 793, 888, 931, 1031, 1038, 1178, 1252, 1257, 1317, 1401, 1405, 1438, 1485, 1488, 1501, 1667, 3051, 3105, 3120, 3173, 3181, 3540, 3637
Zero-point energy: 66.5 kcal/mol
Entropy at 298.15 K (vibrations below 60 cm^-1 counted as 60): 350.2 J/(mol K)
Rotational constants (GHz): 4.186, 2.263, 1.626

13
CC(=S)OCN
C 0.1505 -2.1317 0.5373
C -0.3841 -0.8169 0.0597
S -1.9748 -0.4305 0.0315
O 0.6141 -0.0334 -0.3276
C 0.2966 1.3000 -0.8505
N -0.0501 2.2607 0.1218
H 0.7486 -2.5855 -0.2522
H -0.6597 -2.7924 0.8213
H 0.8071 -1.9611 1.3900
H -0.5161 1.1762 -1.5600
H 1.2166 1.5776 -1.3527
H 0.6751 2.4019 0.8079
H -0.9238 2.0351 0.5735

CC(=O)N/C(O)=C/C(=O)CS, C6H9NO3S

Harmonic vibrations (cm^-1): 23, 42, 65, 79, 107, 140, 204, 213, 253, 280, 320, 392, 418, 531, 559, 606, 617, 668, 727, 736, 768, 805, 840, 938, 970, 1000, 1013, 1017, 1053, 1062, 1143, 1212, 1244, 1265, 1334, 1345, 1404, 1462, 1476, 1485, 1495, 1558, 1647, 1692, 1798, 2706, 2826, 3055, 3085, 3128, 3151, 3178, 3286, 3622
Zero-point energy: 94.4 kcal/mol
Entropy at 298.15 K (vibrations below 60 cm^-1 counted as 60): 464.3 J/(mol K)
Rotational constants (GHz): 1.872, 0.433, 0.372

20
CC(=O)N/C(O)=C/C(=O)CS
C 3.1868 -2.1227 -0.1740
C 2.0912 -1.1491 0.1737
O 2.0013 -0.5985 1.2454
N 1.1796 -0.9604 -0.8539
C 0.0471 -0.1780 -0.8516
O -0.5587 -0.2233 -2.0205
C -0.4272 0.5626 0.1993
C -1.6303 1.3061 0.0028
O -2.2549 1.3270 -1.0776
C -2.1932 2.0874 1.1607
S -3.5719 1.1714 1.9072
H 2.7841 -3.1351 -0.1762
H 3.9643 -2.0512 0.5779
H 3.6038 -1.9190 -1.1588
H 1.3385 -1.4411 -1.7240
H -1.3675 0.3777 -1.9136
H 0.0940 0.5669 1.1373
H -2.5368 3.0579 0.8131
H -1.4572 2.2164 1.9504
H -4.2932 1.1049 0.7824